Reaction enthalpies from bond strengths, computed (isolated molecules, 298.15 K, bond dissociation enthalpies in kJ/mol, ±2 kJ/mol)

CC(=O)c1cc(C(C)(C)C)ncn1 + ClCl -> CC(=O)c1cc(C(C)(C)CCl)ncn1 + Cl; broken C-H in CC(=O)c1cc(C(C)(C)C)ncn1 429.4, Cl-Cl in ClCl 242.0; formed C-Cl in CC(=O)c1cc(C(C)(C)CCl)ncn1 360.9, H-Cl in Cl 431.1; ΔH 671.4 - 792.0 = -120.6 kJ/mol

CC(=O)c1cc(Cl)nc(Cl)n1 + O -> CC(=O)c1cc(Cl)nc(O)n1 + Cl; broken C-Cl in CC(=O)c1cc(Cl)nc(Cl)n1 391.1, O-H in O 496.4; formed C-O in CC(=O)c1cc(Cl)nc(O)n1 496.9, Cl-H in Cl 431.1; ΔH 887.5 - 928.0 = -40.5 kJ/mol

CC(=O)c1cc(S)nc(C=O)n1 + C -> CS + CC(=O)c1ccnc(C=O)n1; broken S-C in CC(=O)c1cc(S)nc(C=O)n1 360.6, C-H in C 438.0; formed S-C in CS 311.1, C-H in CC(=O)c1ccnc(C=O)n1 451.6; ΔH 798.6 - 762.7 = 35.9 kJ/mol